Calculated heats of reaction (isolated molecules, 298.15 K, ±3 kJ/mol)

{"reaction": "O=C1CCC(c2ccccc2)CC1S + nitric acid, O[N+](=O)[O-] ⇌ O=C1CCC(c2ccc([N+](=O)[O-])cc2)CC1S + water, O", "type": "nitration of the aromatic ring with nitric acid", "reaction_enthalpy_kj_per_mol": -127.0, "gibbs_energy_of_reaction_kj_per_mol": -120.8}
{"reaction": "C#CC1CCC(C(F)(F)F)O1 + methane, C ⇌ C#CC1CCC(C)O1 + fluoroform, FC(F)F", "type": "exchange of groups with methane", "reaction_enthalpy_kj_per_mol": 27.0, "gibbs_energy_of_reaction_kj_per_mol": 18.1}
{"reaction": "COCNC1CCO1 + chlorine, ClCl ⇌ ClCOCNC1CCO1 + hydrogen chloride, Cl", "type": "chlorination of a saturated carbon", "reaction_enthalpy_kj_per_mol": -126.4, "gibbs_energy_of_reaction_kj_per_mol": -125.2}
{"reaction": "COc1nnccc1C#CC1CCOC1 + nitric acid, O[N+](=O)[O-] ⇌ COc1nnc([N+](=O)[O-])cc1C#CC1CCOC1 + water, O", "type": "nitration of the aromatic ring with nitric acid", "reaction_enthalpy_kj_per_mol": -109.4, "gibbs_energy_of_reaction_kj_per_mol": -103.0}
{"reaction": "NC(C(=O)NCCl)c1cccs1 + methane, C ⇌ 2-methylthiophene, Cc1cccs1 + NCC(=O)NCCl", "type": "exchange of groups with methane", "reaction_enthalpy_kj_per_mol": 16.5, "gibbs_energy_of_reaction_kj_per_mol": 2.4}
{"reaction": "C#Cc1cccc(Cc2ccccc2)c1 + chlorine, ClCl ⇌ C#Cc1cc(Cc2ccccc2)ccc1Cl + hydrogen chloride, Cl", "type": "chlorination of the aromatic ring", "reaction_enthalpy_kj_per_mol": -118.6, "gibbs_energy_of_reaction_kj_per_mol": -115.7}